A distorted molecule: computed positions (Å) and forces (eV/Å, ±0.009); atoms in the order of the SMILES, hydrogens last

CC(=O)CC(=O)SCCN

Energy above the relaxed shape: 3.77 eV

atom,x (Å),y (Å),z (Å),Fx (eV/Å),Fy (eV/Å),Fz (eV/Å)
C1,-2.22,-0.13,1.24,1.54,1.52,-3.60
C2,-1.39,-1.17,1.80,2.97,-2.43,3.34
O3,-1.60,-2.31,2.19,-0.78,1.98,-1.44
C4,0.25,-0.73,2.31,-3.93,2.50,-3.26
C5,0.83,-0.05,1.19,0.78,5.49,-3.86
O6,0.80,1.22,0.97,0.00,-4.20,1.50
S7,1.48,-1.05,-0.22,-0.44,-1.47,2.73
C8,1.89,0.12,-1.45,4.78,1.47,4.06
C9,0.89,0.22,-2.38,-2.13,11.58,-0.03
N10,-0.37,0.87,-1.84,4.53,-1.06,5.26
H11,-2.12,0.85,1.74,-0.05,-0.55,0.16
H12,-1.64,0.11,0.17,-1.34,-0.50,2.25
H13,-3.22,-0.40,0.99,-0.42,-0.22,0.24
H14,0.68,-1.62,2.37,1.62,-3.92,1.43
H15,0.07,-0.06,3.09,0.21,0.50,1.61
H16,2.84,-0.23,-1.89,-0.38,0.05,0.14
H17,2.19,1.13,-0.87,-1.05,-2.17,-1.47
H18,0.59,-0.41,-2.98,-2.45,-7.66,-4.93
H19,1.26,1.00,-3.16,0.06,-0.84,0.76
H20,-0.16,1.75,-1.31,0.22,-1.19,-0.36
H21,-1.00,1.14,-2.44,-3.74,1.12,-4.51